Conformers (computed, isolated molecules, atoms numbered as in the SMILES, hydrogens last, from a machine-learned potential, ±0.1 kcal/mol)

C[S@](=O)CC(=O)C(=O)CS

| conformer | shape | energy above the lowest (kcal/mol) |
| --- | --- | --- |
| 1 | C1-S2-C4-C5 74°; S2-C4-C5-O6 -95°; C4-C5-C7-O8 34°; C5-C7-C9-S10 -164°; C7-C9-S10-H18 -39° | 0.00 |
| 2 | C1-S2-C4-C5 78°; S2-C4-C5-O6 -92°; C4-C5-C7-O8 29°; C5-C7-C9-S10 -82°; C7-C9-S10-H18 71° | 0.15 |
| 3 | C1-S2-C4-C5 78°; S2-C4-C5-O6 -90°; C4-C5-C7-O8 21°; C5-C7-C9-S10 -88°; C7-C9-S10-H18 -66° | 0.44 |
| 4 | C1-S2-C4-C5 76°; S2-C4-C5-O6 -94°; C4-C5-C7-O8 36°; C5-C7-C9-S10 -174°; C7-C9-S10-H18 -179° | 1.27 |

C[S@](=O)CC(=O)C(=O)Cc1ccco1

| conformer | shape | energy above the lowest (kcal/mol) |
| --- | --- | --- |
| 1 | C1-S2-C4-C5 76°; S2-C4-C5-O6 -94°; C4-C5-C7-O8 36°; C5-C7-C9-C10 -172°; C7-C9-C10-C11 -104° | 0.00 |
| 2 | C1-S2-C4-C5 76°; S2-C4-C5-O6 -94°; C4-C5-C7-O8 37°; C5-C7-C9-C10 -170°; C7-C9-C10-C11 102° | 0.60 |
| 3 | C1-S2-C4-C5 69°; S2-C4-C5-O6 -102°; C4-C5-C7-O8 49°; C5-C7-C9-C10 -3°; C7-C9-C10-C11 88° | 0.81 |
| 4 | C1-S2-C4-C5 76°; S2-C4-C5-O6 -93°; C4-C5-C7-O8 29°; C5-C7-C9-C10 -80°; C7-C9-C10-C11 -44° | 1.45 |
| 5 | C1-S2-C4-C5 149°; S2-C4-C5-O6 96°; C4-C5-C7-O8 -35°; C5-C7-C9-C10 171°; C7-C9-C10-C11 104° | 1.73 |

CSCC(=O)C(=O)CC(=O)O

| conformer | shape | energy above the lowest (kcal/mol) |
| --- | --- | --- |
| 1 | C1-S2-C3-C4 65°; S2-C3-C4-O5 -103°; C3-C4-C6-O7 20°; C4-C6-C8-C9 59°; C6-C8-C9-O10 12° | 0.00 |
| 2 | C1-S2-C3-C4 76°; S2-C3-C4-O5 89°; C3-C4-C6-O7 -15°; C4-C6-C8-C9 -68°; C6-C8-C9-O10 -17° | 1.73 |
| 3 | C1-S2-C3-C4 67°; S2-C3-C4-O5 -3°; C3-C4-C6-O7 -29°; C4-C6-C8-C9 -63°; C6-C8-C9-O10 -3° | 1.98 |
| 4 | C1-S2-C3-C4 -67°; S2-C3-C4-O5 -1°; C3-C4-C6-O7 -35°; C4-C6-C8-C9 -64°; C6-C8-C9-O10 0° | 2.37 |
| 5 | C1-S2-C3-C4 -67°; S2-C3-C4-O5 0°; C3-C4-C6-O7 -29°; C4-C6-C8-C9 -64°; C6-C8-C9-O10 -4° | 2.38 |

CSCC(=O)C(=O)CCO

| conformer | shape | energy above the lowest (kcal/mol) |
| --- | --- | --- |
| 1 | C1-S2-C3-C4 72°; S2-C3-C4-O5 -97°; C3-C4-C6-O7 23°; C4-C6-C8-C9 179°; C6-C8-C9-O10 64°; hydrogen bond O10-H···O7 2.23 Å | 0.00 |
| 2 | C1-S2-C3-C4 73°; S2-C3-C4-O5 -99°; C3-C4-C6-O7 39°; C4-C6-C8-C9 -79°; C6-C8-C9-O10 84°; hydrogen bond O10-H···O5 1.91 Å | 1.44 |
| 3 | C1-S2-C3-C4 -73°; S2-C3-C4-O5 96°; C3-C4-C6-O7 -19°; C4-C6-C8-C9 93°; C6-C8-C9-O10 -53°; hydrogen bond O10-H···O5 2.22 Å | 1.49 |
| 4 | C1-S2-C3-C4 -69°; S2-C3-C4-O5 7°; C3-C4-C6-O7 -4°; C4-C6-C8-C9 177°; C6-C8-C9-O10 64°; hydrogen bond O10-H···O7 2.23 Å | 2.77 |